## Calculated reaction energies (isolated molecules, 298.15 K, from a machine-learned potential, ±3 kJ/mol)

| reaction | type | heat of reaction (kJ/mol) |
| --- | --- | --- |
| CC(C)C(CCC#N)=NO + O = CC(C)C(CCC(N)=O)=NO | addition of water to the C≡N bond | -71.9 |
| CC(C)C(CCC#N)=NO + C = CC(C)C=NO + CCCC#N | exchange of groups with methane | 26.5 |